# Conformers (calculated, gas phase, atoms numbered as in the SMILES, hydrogens last, ±0.1 kcal/mol)

## C[C@H](CO)OC(=O)CCC(=O)O

conformer	shape	energy above the lowest (kcal/mol)
1	C1-C2-C3-O4 176°; C2-C3-O4-H19 59°; C1-C2-O5-C6 -119°; C2-O5-C6-O7 6°; O5-C6-C8-C9 138°; hydrogen bond O4-H···O11 2.09 Å	0.00
2	C1-C2-C3-O4 -57°; C2-C3-O4-H19 -81°; C1-C2-O5-C6 -162°; C2-O5-C6-O7 7°; O5-C6-C8-C9 15°; hydrogen bond O4-H···O11 2.02 Å	0.12
3	C1-C2-C3-O4 142°; C2-C3-O4-H19 55°; C1-C2-O5-C6 -172°; C2-O5-C6-O7 0°; O5-C6-C8-C9 28°; hydrogen bond O4-H···O7 1.95 Å	2.37
4	C1-C2-C3-O4 153°; C2-C3-O4-H19 40°; C1-C2-O5-C6 -162°; C2-O5-C6-O7 -9°; O5-C6-C8-C9 -23°; hydrogen bond O4-H···O7 1.90 Å	2.46
5	C1-C2-C3-O4 67°; C2-C3-O4-H19 77°; C1-C2-O5-C6 -156°; C2-O5-C6-O7 -1°; O5-C6-C8-C9 -166°	2.66

## C[C@H](CO)OC(=O)C[N+](=O)[O-]

conformer	shape	energy above the lowest (kcal/mol)
1	C1-C2-C3-O4 179°; C2-C3-O4-H18 64°; C1-C2-O5-C6 -92°; C2-O5-C6-O7 9°; O5-C6-C8-N9 22°	0.00
2	C1-C2-C3-O4 -56°; C2-C3-O4-H18 -67°; C1-C2-O5-C6 -82°; C2-O5-C6-O7 0°; O5-C6-C8-N9 6°	0.74
3	C1-C2-C3-O4 -171°; C2-C3-O4-H18 -51°; C1-C2-O5-C6 -149°; C2-O5-C6-O7 6°; O5-C6-C8-N9 -168°	1.21
4	C1-C2-C3-O4 148°; C2-C3-O4-H18 51°; C1-C2-O5-C6 -169°; C2-O5-C6-O7 -5°; O5-C6-C8-N9 -8°; hydrogen bond O4-H···O7 1.95 Å	1.46
5	C1-C2-C3-O4 67°; C2-C3-O4-H18 82°; C1-C2-O5-C6 -157°; C2-O5-C6-O7 -1°; O5-C6-C8-N9 175°	2.26

## C[C@H](CO)OC(=O)Cc1ccc(C#N)cc1

conformer	shape	energy above the lowest (kcal/mol)
1	C1-C2-C3-O4 179°; C2-C3-O4-H23 58°; C1-C2-O5-C6 -78°; C2-O5-C6-O7 -3°; O5-C6-C8-C9 -81°	0.00
2	C1-C2-C3-O4 154°; C2-C3-O4-H23 39°; C1-C2-O5-C6 -161°; C2-O5-C6-O7 -8°; O5-C6-C8-C9 -76°; hydrogen bond O4-H···O7 1.92 Å	0.32
3	C1-C2-C3-O4 -58°; C2-C3-O4-H23 -60°; C1-C2-O5-C6 -80°; C2-O5-C6-O7 -5°; O5-C6-C8-C9 -86°	0.34
4	C1-C2-C3-O4 -172°; C2-C3-O4-H23 -39°; C1-C2-O5-C6 -150°; C2-O5-C6-O7 1°; O5-C6-C8-C9 173°; hydrogen bond O4-H···O7 2.20 Å	0.47
5	C1-C2-C3-O4 -57°; C2-C3-O4-H23 -58°; C1-C2-O5-C6 -78°; C2-O5-C6-O7 -3°; O5-C6-C8-C9 -53°	0.65

## C[C@H](CO)OC(=O)Cc1ccc(F)cc1

conformer	shape	energy above the lowest (kcal/mol)
1	C1-C2-C3-O4 179°; C2-C3-O4-H22 57°; C1-C2-O5-C6 -88°; C2-O5-C6-O7 7°; O5-C6-C8-C9 70°	0.00
2	C1-C2-C3-O4 179°; C2-C3-O4-H22 57°; C1-C2-O5-C6 -90°; C2-O5-C6-O7 7°; O5-C6-C8-C9 62°	0.28
3	C1-C2-C3-O4 -174°; C2-C3-O4-H22 -31°; C1-C2-O5-C6 -148°; C2-O5-C6-O7 -4°; O5-C6-C8-C9 -83°; hydrogen bond O4-H···O7 2.12 Å	0.74
4	C1-C2-C3-O4 -58°; C2-C3-O4-H22 -56°; C1-C2-O5-C6 -77°; C2-O5-C6-O7 -3°; O5-C6-C8-C9 -54°	1.18
5	C1-C2-C3-O4 -61°; C2-C3-O4-H22 -61°; C1-C2-O5-C6 -86°; C2-O5-C6-O7 0°; O5-C6-C8-C9 41°	1.29

## C[C@H](COC(F)(F)F)OC(=O)CB(O)O

conformer	shape	energy above the lowest (kcal/mol)
1	C1-C2-C3-O4 -53°; C2-C3-O4-C5 180°; C3-O4-C5-F6 -59°; C1-C2-O9-C10 -83°; C2-O9-C10-O11 -1°; hydrogen bond O15-H···O11 1.93 Å	0.00
2	C1-C2-C3-O4 -177°; C2-C3-O4-C5 -108°; C3-O4-C5-F6 56°; C1-C2-O9-C10 -86°; C2-O9-C10-O11 6°; hydrogen bond O14-H···O4 2.24 Å	0.83
3	C1-C2-C3-O4 -53°; C2-C3-O4-C5 -173°; C3-O4-C5-F6 62°; C1-C2-O9-C10 -158°; C2-O9-C10-O11 0°	1.43

## C[C@H](COC(F)(F)F)OC(=O)CC(F)(F)F

conformer	shape	energy above the lowest (kcal/mol)
1	C1-C2-C3-O4 -55°; C2-C3-O4-C5 -123°; C3-O4-C5-F6 -61°; C1-C2-O9-C10 -162°; C2-O9-C10-O11 3°	0.00
2	C1-C2-C3-O4 173°; C2-C3-O4-C5 -177°; C3-O4-C5-F6 -179°; C1-C2-O9-C10 -84°; C2-O9-C10-O11 -2°	0.13
3	C1-C2-C3-O4 -55°; C2-C3-O4-C5 -124°; C3-O4-C5-F6 60°; C1-C2-O9-C10 -162°; C2-O9-C10-O11 0°	0.20
4	C1-C2-C3-O4 -54°; C2-C3-O4-C5 -171°; C3-O4-C5-F6 -57°; C1-C2-O9-C10 -159°; C2-O9-C10-O11 0°	0.25
5	C1-C2-C3-O4 174°; C2-C3-O4-C5 176°; C3-O4-C5-F6 -61°; C1-C2-O9-C10 -85°; C2-O9-C10-O11 3°	0.27